Bonds broken and formed (computed, gas phase, 298.15 K, bond dissociation enthalpies in kJ/mol, machine-learned potential, ±2 kJ/mol)

COc1ccc2cccc(NC(C)=O)c2c1 + F (hydrogen fluoride) -> CF (fluoromethane) + CC(=O)Nc1cccc2ccc(O)cc12: ΔH 17.8 kJ/mol
  broken: C-O in COc1ccc2cccc(NC(C)=O)c2c1 260.1, F-H in F (hydrogen fluoride) 570.3
  formed: C-F in CF (fluoromethane) 461.5, O-H in CC(=O)Nc1cccc2ccc(O)cc12 351.1

OCC=C=CCCO + [H][H] (hydrogen) -> CO (methanol) + CC=C=CCO: ΔH -19.8 kJ/mol
  broken: C-C in OCC=C=CCCO 319.3, H-H in [H][H] (hydrogen) 435.4
  formed: C-H in CO (methanol) 401.6, C-H in CC=C=CCO 372.9

O=S(=O)(O)CC(F)F + [H][H] (hydrogen) -> FCF + CS(=O)(=O)O: ΔH -29.4 kJ/mol
  broken: C-C in O=S(=O)(O)CC(F)F 398.8, H-H in [H][H] (hydrogen) 435.4
  formed: C-H in FCF 425.1, C-H in CS(=O)(=O)O 438.5

CCC(CN(C)C)C(=O)OC + ClCl (chlorine) -> CCl (chloromethane) + COC(=O)C(CCl)CN(C)C: ΔH -84.3 kJ/mol
  broken: C-C in CCC(CN(C)C)C(=O)OC 378.6, Cl-Cl in ClCl (chlorine) 242.0
  formed: C-Cl in CCl (chloromethane) 349.7, C-Cl in COC(=O)C(CCl)CN(C)C 355.2